Bond strengths (computed, gas phase, 298.15 K, machine-learned potential, ±2 kJ/mol):

CC(=O)Oc1cccc(C(=O)CC(C)C)c1:

bond: radicals formed; bond dissociation enthalpy (kJ/mol)
- C-O: C[C]=O + CC(C)CC(=O)c1cccc([O])c1; 321
- C-C: [CH2]C(=O)c1cccc(OC(C)=O)c1 + C[CH]C; 345
- C-C: CC(=O)Oc1cccc([C]=O)c1 + [CH2]C(C)C; 355
- C-C: C[CH]CC(=O)c1cccc(OC(C)=O)c1 + [CH3]; 368
- C-H: CC(=O)Oc1cccc(C(=O)[CH]C(C)C)c1 + [H]; 385
- C-C: [CH3] + CC(C)CC(=O)c1cccc(O[C]=O)c1; 391
- C-H: C[C](C)CC(=O)c1cccc(OC(C)=O)c1 + [H]; 404
- C-C: CC(=O)Oc1c[c]ccc1 + CC(C)C[C]=O; 410
- C-H: [CH2]C(=O)Oc1cccc(C(=O)CC(C)C)c1 + [H]; 412
- C-O: CC([O])=O + CC(C)CC(=O)c1c[c]ccc1; 418
- C-H: [CH2]C(C)CC(=O)c1cccc(OC(C)=O)c1 + [H]; 425
- C-H: CC(=O)Oc1[c]c(C(=O)CC(C)C)ccc1 + [H]; 468
- C-H: CC(=O)Oc1cc[c]c(C(=O)CC(C)C)c1 + [H]; 470
- C-H: CC(=O)Oc1c[c]cc(C(=O)CC(C)C)c1 + [H]; 472
- C-H: CC(=O)Oc1[c]ccc(C(=O)CC(C)C)c1 + [H]; 477

O=C(OCCO)c1cccc(S)c1:

- S-H: O=C(OCCO)c1cccc([S])c1 + [H]; 339
- C-C: [CH2]OC(=O)c1cccc(S)c1 + [CH2]O; 364
- C-S: O=C(OCCO)c1c[c]ccc1 + [SH]; 367
- C-O: [O]C(=O)c1cccc(S)c1 + [CH2]CO; 379
- C-H: O=C(OC[CH]O)c1cccc(S)c1 + [H]; 381
- C-O: [CH2]COC(=O)c1cccc(S)c1 + [OH]; 399
- C-H: O=C(O[CH]CO)c1cccc(S)c1 + [H]; 414
- C-O: O=[C]c1cccc(S)c1 + [O]CCO; 419
- O-H: [O]CCOC(=O)c1cccc(S)c1 + [H]; 446
- C-C: O=[C]OCCO + Sc1c[c]ccc1; 450
- C-H: O=C(OCCO)c1cc[c]c(S)c1 + [H]; 473
- C-H: O=C(OCCO)c1c[c]cc(S)c1 + [H]; 473
- C-H: O=C(OCCO)c1[c]c(S)ccc1 + [H]; 475
- C-H: O=C(OCCO)c1[c]ccc(S)c1 + [H]; 477

CS(=O)(=O)C=CCCl:

- C-Cl: [CH2]C=CS(C)(=O)=O + [Cl]; 288
- C-S: [CH3] + O=[S](=O)C=CCCl; 303
- C-S: C[S](=O)=O + [CH]=CCCl; 340
- C-H: CS(=O)(=O)C=C[CH]Cl + [H]; 350
- C-C: [CH]=CS(C)(=O)=O + [CH2]Cl; 415
- C-H: [CH2]S(=O)(=O)C=CCCl + [H]; 437
- C-H: CS(=O)(=O)C=[C]CCl + [H]; 458
- C-H: CS(=O)(=O)[C]=CCCl + [H]; 471

OB(O)c1ccccn1:

- C-H: OB(O)c1ccc[c]n1 + [H]; 450
- C-H: OB(O)c1c[c]ccn1 + [H]; 467
- C-H: OB(O)c1cc[c]cn1 + [H]; 473
- C-H: OB(O)c1[c]cccn1 + [H]; 475
- C-B: O[B]O + [c]1ccccn1; 482
- O-H: [O]B(O)c1ccccn1 + [H]; 489
- B-O: [OH] + O[B]c1ccccn1; 635

CN(C)C1CCC(C(=O)O)C1:

- C-N: C[N]C + O=C(O)C1C[CH]CC1; 323
- C-N: [CH3] + C[N]C1CCC(C(=O)O)C1; 326
- C-H: CN(C)C1CC[C](C(=O)O)C1 + [H]; 370
- C-C: CN(C)C1C[CH]CC1 + O=[C]O; 375
- C-H: CN(C)[C]1CCC(C(=O)O)C1 + [H]; 378
- C-H: [CH2]N(C)C1CCC(C(=O)O)C1 + [H]; 389
- C-H: CN(C)C1C[CH]C(C(=O)O)C1 + [H]; 405
- C-H: CN(C)C1[CH]C(C(=O)O)CC1 + [H]; 412
- C-H: CN(C)C1[CH]CC(C(=O)O)C1 + [H]; 413
- O-H: CN(C)C1CCC(C([O])=O)C1 + [H]; 457
- C-O: CN(C)C1CCC([C]=O)C1 + [OH]; 458

C=CC(S)OC=CC:

- C-O: C=C[CH]S + CC=C[O]; 183
- C-S: C=C[CH]OC=CC + [SH]; 243
- C-H: C=C[C](S)OC=CC + [H]; 342
- C-H: [CH2]C=COC(S)C=C + [H]; 362
- S-H: C=CC([S])OC=CC + [H]; 366
- C-C: [CH]=C + CC=CO[CH]S; 400
- C-O: C=CC([O])S + [CH]=CC; 405
- C-C: [CH]=COC(S)C=C + [CH3]; 426
- C-H: C=CC(S)O[C]=CC + [H]; 455
- C-H: C=CC(S)OC=[C]C + [H]; 456
- C-H: C=[C]C(S)OC=CC + [H]; 464
- C-H: [CH]=CC(S)OC=CC + [H]; 469

COCN(C)c1nn[nH]c1OC(F)(F)F:

- C-O: COCN(C)c1nn[nH]c1[O] + F[C](F)F; 230
- C-N: COC[N]c1nn[nH]c1OC(F)(F)F + [CH3]; 304
- C-N: [CH2]OC + C[N]c1nn[nH]c1OC(F)(F)F; 305
- C-O: C[O] + [CH2]N(C)c1nn[nH]c1OC(F)(F)F; 341
- N-H: COCN(C)C1=C(OC(F)(F)F)[N]N=N1 + [H]; 343
- C-O: [CH3] + CN(C[O])c1nn[nH]c1OC(F)(F)F; 352
- C-H: [CH2]N(COC)c1nn[nH]c1OC(F)(F)F + [H]; 390
- C-H: CO[CH]N(C)c1nn[nH]c1OC(F)(F)F + [H]; 397
- C-H: [CH2]OCN(C)c1nn[nH]c1OC(F)(F)F + [H]; 404
- C-O: COCN(C)c1[c][nH]nn1 + [O]C(F)(F)F; 425
- C-N: C[N]COC + FC(F)(F)Oc1[c]nn[nH]1; 440
- C-F: COCN(C)c1nn[nH]c1O[C](F)F + [F]; 537

C=C(C)CSSCS(C)=O:

- C-S: [CH2]SSCC(=C)C + C[S]=O; 204
- C-S: [CH2]C(=C)C + CS(=O)CS[S]; 210
- C-S: C=C(C)CSSC[S]=O + [CH3]; 230
- C-S: C=C(C)CS[S] + [CH2]S(C)=O; 250
- S-S: C=C(C)C[S] + CS(=O)C[S]; 283
- C-H: C=C(C)[CH]SSCS(C)=O + [H]; 360
- C-H: [CH2]C(=C)CSSCS(C)=O + [H]; 373
- C-H: C=C(C)CSS[CH]S(C)=O + [H]; 391
- C-C: C=[C]C + [CH2]SSCS(C)=O; 396
- C-C: C=[C]CSSCS(C)=O + [CH3]; 423
- C-H: [CH2]S(=O)CSSCC(=C)C + [H]; 425
- C-H: [CH]=C(C)CSSCS(C)=O + [H]; 469